**Conformers, calculated (gas phase, atoms numbered as in the SMILES, hydrogens last, ±0.1 kcal/mol)**

**c1nc(NC[C@H]2C[C@H]3COCC[C@@H]23)n[nH]1**

{"conformer": "1", "shape": "N2-C3-N4-C5 161°; C3-N4-C5-C6 -67°; N4-C5-C6-C7 -168°", "relative_energy_kcal_per_mol": 0.00}
{"conformer": "2", "shape": "N2-C3-N4-C5 163°; C3-N4-C5-C6 176°; N4-C5-C6-C7 -172°", "relative_energy_kcal_per_mol": 0.21}
{"conformer": "3", "shape": "N2-C3-N4-C5 -165°; C3-N4-C5-C6 -81°; N4-C5-C6-C7 -168°", "relative_energy_kcal_per_mol": 0.40}
{"conformer": "4", "shape": "N2-C3-N4-C5 163°; C3-N4-C5-C6 179°; N4-C5-C6-C7 68°", "relative_energy_kcal_per_mol": 0.75}
{"conformer": "5", "shape": "N2-C3-N4-C5 27°; C3-N4-C5-C6 -177°; N4-C5-C6-C7 -173°", "relative_energy_kcal_per_mol": 0.91}

**c1nc(NC[C@H]2C[C@@H]3COCC[C@H]23)n[nH]1**

{"conformer": "1", "shape": "N2-C3-N4-C5 158°; C3-N4-C5-C6 -64°; N4-C5-C6-C7 -166°", "relative_energy_kcal_per_mol": 0.00}
{"conformer": "2", "shape": "N2-C3-N4-C5 164°; C3-N4-C5-C6 -83°; N4-C5-C6-C7 -59°", "relative_energy_kcal_per_mol": 0.77}
{"conformer": "3", "shape": "N2-C3-N4-C5 -163°; C3-N4-C5-C6 180°; N4-C5-C6-C7 -172°", "relative_energy_kcal_per_mol": 1.03}
{"conformer": "4", "shape": "N2-C3-N4-C5 164°; C3-N4-C5-C6 180°; N4-C5-C6-C7 73°", "relative_energy_kcal_per_mol": 1.48}
{"conformer": "5", "shape": "N2-C3-N4-C5 -34°; C3-N4-C5-C6 -75°; N4-C5-C6-C7 73°", "relative_energy_kcal_per_mol": 1.48}

**c1nc(NC[C@H]2C[C@@H]3COCC[C@@H]23)n[nH]1**

{"conformer": "1", "shape": "N2-C3-N4-C5 160°; C3-N4-C5-C6 -70°; N4-C5-C6-C7 -168°; C7 on C8 equatorial; C6 on C13 equatorial", "relative_energy_kcal_per_mol": 0.00}
{"conformer": "2", "shape": "N2-C3-N4-C5 162°; C3-N4-C5-C6 176°; N4-C5-C6-C7 -172°; C7 on C8 equatorial; C6 on C13 equatorial", "relative_energy_kcal_per_mol": 0.37}
{"conformer": "3", "shape": "N2-C3-N4-C5 -162°; C3-N4-C5-C6 69°; N4-C5-C6-C7 72°; C7 on C8 equatorial; C6 on C13 equatorial", "relative_energy_kcal_per_mol": 0.54}
{"conformer": "4", "shape": "N2-C3-N4-C5 163°; C3-N4-C5-C6 178°; N4-C5-C6-C7 73°; C7 on C8 equatorial; C6 on C13 equatorial", "relative_energy_kcal_per_mol": 0.70}

**c1nc(NCC2CCCCC2)cs1**

{"conformer": "1", "shape": "N2-C3-N4-C5 -164°; C3-N4-C5-C6 179°; N4-C5-C6-C7 63°; C5 on C6 equatorial", "relative_energy_kcal_per_mol": 0.00}
{"conformer": "2", "shape": "N2-C3-N4-C5 -164°; C3-N4-C5-C6 -178°; N4-C5-C6-C7 -62°; C5 on C6 equatorial", "relative_energy_kcal_per_mol": 0.65}
{"conformer": "3", "shape": "N2-C3-N4-C5 31°; C3-N4-C5-C6 63°; N4-C5-C6-C7 61°; C5 on C6 equatorial", "relative_energy_kcal_per_mol": 0.88}
{"conformer": "4", "shape": "N2-C3-N4-C5 -162°; C3-N4-C5-C6 -109°; N4-C5-C6-C7 -63°; C5 on C6 equatorial", "relative_energy_kcal_per_mol": 0.92}
{"conformer": "5", "shape": "N2-C3-N4-C5 26°; C3-N4-C5-C6 -180°; N4-C5-C6-C7 62°; C5 on C6 equatorial", "relative_energy_kcal_per_mol": 1.94}

**c1nc(NC[C@H]2CCc3n[nH]nc3C2)n[nH]1**

{"conformer": "1", "shape": "N2-C3-N4-C5 164°; C3-N4-C5-C6 84°; N4-C5-C6-C7 65°", "relative_energy_kcal_per_mol": 0.00}
{"conformer": "2", "shape": "N2-C3-N4-C5 163°; C3-N4-C5-C6 -67°; N4-C5-C6-C7 178°", "relative_energy_kcal_per_mol": 0.02}
{"conformer": "3", "shape": "N2-C3-N4-C5 -164°; C3-N4-C5-C6 -83°; N4-C5-C6-C7 178°", "relative_energy_kcal_per_mol": 0.21}
{"conformer": "4", "shape": "N2-C3-N4-C5 27°; C3-N4-C5-C6 64°; N4-C5-C6-C7 63°", "relative_energy_kcal_per_mol": 0.49}
{"conformer": "5", "shape": "N2-C3-N4-C5 -161°; C3-N4-C5-C6 -171°; N4-C5-C6-C7 67°", "relative_energy_kcal_per_mol": 0.53}

**c1nc(NC[C@H]2OCS[C@H]3C[C@@H]23)c2n[nH]cc2n1**

{"conformer": "1", "shape": "N2-C3-N4-C5 -13°; C3-N4-C5-C6 -95°; N4-C5-C6-O7 -65°", "relative_energy_kcal_per_mol": 0.00}
{"conformer": "2", "shape": "N2-C3-N4-C5 -7°; C3-N4-C5-C6 157°; N4-C5-C6-O7 58°", "relative_energy_kcal_per_mol": 0.52}
{"conformer": "3", "shape": "N2-C3-N4-C5 -3°; C3-N4-C5-C6 -80°; N4-C5-C6-O7 180°", "relative_energy_kcal_per_mol": 1.02}
{"conformer": "4", "shape": "N2-C3-N4-C5 165°; C3-N4-C5-C6 -93°; N4-C5-C6-O7 -62°", "relative_energy_kcal_per_mol": 1.87}
{"conformer": "5", "shape": "N2-C3-N4-C5 -166°; C3-N4-C5-C6 76°; N4-C5-C6-O7 62°", "relative_energy_kcal_per_mol": 1.92}